Conformers of C[Si](C)(C)[C@H]1C[C@H]2CCCCSC[C@@H]2C[C@H]1F, computed (isolated molecules, atoms numbered as in the SMILES, hydrogens last, ±0.4 kJ/mol):

conformer	shape	energy above the lowest (kJ/mol)
1	C1-Si2-C5-C6 -168°; Si2 on C5 equatorial; C8 on C7 equatorial; C13 on C14 equatorial; F17 on C16 axial	0.0
2	C1-Si2-C5-C6 -170°; Si2 on C5 equatorial; C8 on C7 equatorial; C13 on C14 equatorial; F17 on C16 axial	6.5
3	C1-Si2-C5-C6 75°; Si2 on C5 equatorial; C8 on C7 equatorial; C13 on C14 equatorial; F17 on C16 axial	13.1
4	C1-Si2-C5-C6 180°	17.8
5	C1-Si2-C5-C6 -175°	21.8